Computed reaction enthalpies from bond strengths (isolated molecules, 298.15 K, bond dissociation enthalpies in kcal/mol, machine-learned potential, ±0.6 kcal/mol)

CC(=O)OC1CC(C(=O)O)CCC1=O + N → CC(N)=O + O=C1CCC(C(=O)O)CC1O: ΔH -0.1 kcal/mol
  broken: C-O in CC(=O)OC1CC(C(=O)O)CCC1=O 98.5, N-H in N 107.2
  formed: C-N in CC(N)=O 98.0, O-H in O=C1CCC(C(=O)O)CC1O 107.8

CC(=O)OC1CC(C(C)C)CCC1=O + CCl → C + CC(=O)OC1CC(C(C)(C)Cl)CCC1=O: ΔH -8.6 kcal/mol
  broken: H-C in CC(=O)OC1CC(C(C)C)CCC1=O 97.1, C-Cl in CCl 83.6
  formed: H-C in C 104.7, C-Cl in CC(=O)OC1CC(C(C)(C)Cl)CCC1=O 84.6

CC(=O)OC1CC(C(N)=O)CCC1=O + N → CC(N)=O + NC(=O)C1CCC(=O)C(O)C1: ΔH -0.2 kcal/mol
  broken: C-O in CC(=O)OC1CC(C(N)=O)CCC1=O 98.1, N-H in N 107.2
  formed: C-N in CC(N)=O 98.0, O-H in NC(=O)C1CCC(=O)C(O)C1 107.5